**Bond dissociation enthalpies of CC=C=CN(C)C (calculated, gas phase, 298.15 K, ±0.4 kcal/mol)**

bond: radicals formed | bond dissociation enthalpy (kcal/mol)
- C-H: [CH2]N(C)C=C=CC + [H] (hydrogen atom) | 91.4
- C-H: CC=C=[C]N(C)C + [H] (hydrogen atom) | 90.8
- C-H: [CH2]C=C=CN(C)C + [H] (hydrogen atom) | 88.4
- C-H: C[C]=C=CN(C)C + [H] (hydrogen atom) | 83.1
- C-C: [CH3] (methyl radical) + [CH]=C=CN(C)C | 74.8
- C-N: [CH]=C=CC + C[N]C | 71.1
- C-N: CC=C=C[N]C + [CH3] (methyl radical) | 69.4